Tautomeric equilibria, calculated (isolated molecules, 298.15 K, ±2 kJ/mol)

tautomer A: tautomer B, ΔH (A to B) (kJ/mol), ΔG (A to B) (kJ/mol)
- CC(O)=NCC=CC(=O)CC(=O)O: CC(=O)NCC=CC(=O)CC(=O)O, -49.8, -50.8
- CC(=O)NCC=CC(O)=CC(=O)O: CC(=O)NCC=CC(=O)CC(=O)O, 16.3, 13.1
- C=C(O)NCC=CC(=O)CC(=O)O: CC(=O)NCC=CC(=O)CC(=O)O, -104.6, -106.6
- NC(O)=CNS(=O)(=O)CCl: NC(=O)CNS(=O)(=O)CCl, -76.1, -77.9
- N=C(O)CNS(=O)(=O)CCl: NC(=O)CNS(=O)(=O)CCl, -54.9, -56.9
- O=C(C=CO)Nc1cccc(O)c1: O=CCC(=O)Nc1cccc(O)c1, -25.6, -26.3
- O=CC=C(O)NC1=CC=CC(=O)C1: O=CCC(=O)Nc1cccc(O)c1, -87.7, -88.7
- O=C1C=C(N=C(O)C=CO)C=CC1: O=CCC(=O)Nc1cccc(O)c1, -107.1, -108.4
- O=C(C=CO)N=C1C=CCC(O)=C1: O=CCC(=O)Nc1cccc(O)c1, -101.1, -103.3